Calculated positions (Å), relaxed molecules. Atoms in the order of the SMILES, hydrogens last

## CS(=O)(=O)C=C=Cc1ccco1

{"atoms": ["C", "S", "O", "O", "C", "C", "C", "C", "C", "C", "C", "O", "H", "H", "H", "H", "H", "H", "H", "H"],
 "positions": [[-1.656, -1.33, 2.336], [-2.665, -0.644, 1.059], [-3.913, -1.347, 1.052], [-2.624, 0.779, 1.181], [-1.801, -1.119, -0.411], [-1.017, -0.264, -1.004], [-0.245, 0.648, -1.546], [1.153, 0.822, -1.228], [2.087, 1.693, -1.702], [3.298, 1.398, -1.004], [3.005, 0.375, -0.164], [1.701, 0.009, -0.285], [-0.68, -0.855, 2.3], [-2.162, -1.106, 3.273], [-1.583, -2.404, 2.193], [-1.99, -2.126, -0.76], [-0.668, 1.324, -2.279], [1.924, 2.447, -2.451], [4.253, 1.88, -1.112], [3.583, -0.18, 0.551]]}

Double bonds: S2=O3, S2=O4, C5=C6, C6=C7
Aromatic bonds: C8:C9, C8:O12, C9:C10, C10:C11, C11:O12

Angles: C1–S2–O3 108°, C1–S2–O4 108°, C1–S2–C5 103°, O3–S2–O4 121°, O3–S2–C5 107°, O4–S2–C5 109°, S2–C5–C6 120°, C5–C6–C7 177°, C6–C7–C8 124°, C7–C8–C9 132°, C7–C8–O12 118°, C9–C8–O12 110°, C8–C9–C10 106°, C9–C10–C11 106°, C10–C11–O12 111°, C8–O12–C11 107°

## C[Si](C)(C)CCc1ccc(Cl)cc1

{"atoms": ["C", "Si", "C", "C", "C", "C", "C", "C", "C", "C", "Cl", "C", "C", "H", "H", "H", "H", "H", "H", "H", "H", "H", "H", "H", "H", "H", "H", "H", "H", "H"],
 "positions": [[1.498, 0.727, -0.941], [-0.089, 0.162, -1.752], [-0.285, 1.051, -3.384], [-0.026, -1.684, -2.049], [-1.6, 0.574, -0.704], [-1.841, -0.295, 0.542], [-0.708, -0.229, 1.531], [0.062, -1.351, 1.829], [1.143, -1.278, 2.701], [1.454, -0.062, 3.289], [2.803, 0.048, 4.37], [0.694, 1.072, 3.027], [-0.38, 0.978, 2.153], [1.686, 0.203, -0.004], [1.467, 1.796, -0.724], [2.347, 0.548, -1.604], [-1.185, 0.729, -3.909], [0.568, 0.862, -4.039], [-0.354, 2.13, -3.237], [0.136, -2.234, -1.12], [0.79, -1.939, -2.728], [-0.954, -2.045, -2.495], [-1.537, 1.627, -0.41], [-2.477, 0.502, -1.356], [-1.987, -1.333, 0.242], [-2.764, 0.021, 1.033], [-0.18, -2.3, 1.368], [1.739, -2.151, 2.922], [0.944, 2.009, 3.503], [-0.967, 1.863, 1.946]]}

Aromatic bonds: C7:C8, C7:C13, C8:C9, C9:C10, C10:C12, C12:C13

Angles: C1–Si2–C3 109°, C1–Si2–C4 110°, C1–Si2–C5 112°, C3–Si2–C4 110°, C3–Si2–C5 107°, C4–Si2–C5 109°, Si2–C5–C6 117°, C5–C6–C7 113°, C6–C7–C8 121°, C6–C7–C13 120°, C8–C7–C13 118°, C7–C8–C9 121°, C8–C9–C10 119°, C9–C10–Cl11 120°, C9–C10–C12 121°, Cl11–C10–C12 119°, C10–C12–C13 119°, C7–C13–C12 121°

## CC(=O)OCC(=O)O[C@H](C)C[C@@H]1CO1

{"atoms": ["C", "C", "O", "O", "C", "C", "O", "O", "C", "C", "C", "C", "C", "O", "H", "H", "H", "H", "H", "H", "H", "H", "H", "H", "H", "H", "H", "H"],
 "positions": [[-1.167, 2.319, -4.004], [-1.512, 1.534, -2.777], [-2.153, 0.518, -2.741], [-1.001, 2.122, -1.672], [-1.198, 1.381, -0.481], [-0.346, 0.134, -0.468], [0.561, -0.091, -1.223], [-0.735, -0.654, 0.544], [0.108, -1.786, 0.849], [-0.809, -2.91, 1.267], [1.075, -1.379, 1.95], [1.945, -0.215, 1.575], [2.429, 0.729, 2.58], [1.348, 1.083, 1.712], [-0.085, 2.338, -4.116], [-1.51, 3.345, -3.896], [-1.625, 1.855, -4.87], [-2.242, 1.111, -0.346], [-0.865, 2.016, 0.336], [0.657, -2.046, -0.054], [-1.391, -2.621, 2.14], [-1.494, -3.16, 0.46], [-0.225, -3.795, 1.515], [1.708, -2.238, 2.183], [0.511, -1.123, 2.849], [2.519, -0.322, 0.661], [3.349, 1.272, 2.405], [2.149, 0.583, 3.616]]}

Double bonds: C2=O3, C6=O7

Angles: C1–C2–O3 126°, C1–C2–O4 111°, O3–C2–O4 123°, C2–O4–C5 114°, O4–C5–C6 111°, C5–C6–O7 125°, C5–C6–O8 109°, O7–C6–O8 126°, C6–O8–C9 117°, O8–C9–C10 107°, O8–C9–C11 108°, C10–C9–C11 113°, C9–C11–C12 113°, C11–C12–C13 121°, C11–C12–O14 116°, C13–C12–O14 59°, C12–C13–O14 59°, C12–O14–C13 61°

C9 [C@H]: H20, C10, C11 anticlockwise seen from O8

## O=C1NC(=O)[C@H](c2cccs2)[C@@H]1B(O)O

{"atoms": ["O", "C", "N", "C", "O", "C", "C", "C", "C", "C", "S", "C", "B", "O", "O", "H", "H", "H", "H", "H", "H", "H", "H"],
 "positions": [[1.934, -2.683, 1.103], [0.922, -2.169, 0.683], [0.182, -2.65, -0.376], [-0.944, -1.9, -0.677], [-1.771, -2.187, -1.499], [-0.899, -0.647, 0.205], [-0.706, 0.57, -0.649], [-1.483, 1.696, -0.681], [-0.978, 2.69, -1.565], [0.17, 2.296, -2.186], [0.643, 0.721, -1.71], [0.234, -0.933, 1.216], [1.264, 0.21, 1.684], [2.48, -0.147, 2.147], [0.936, 1.525, 1.732], [0.415, -3.501, -0.861], [-1.869, -0.554, 0.691], [-2.387, 1.799, -0.099], [-1.446, 3.647, -1.732], [0.763, 2.841, -2.901], [-0.217, -1.264, 2.162], [2.634, -1.095, 2.039], [0.122, 1.736, 1.271]]}

Double bonds: O1=C2, C4=O5
Aromatic bonds: C7:C8, C7:S11, C8:C9, C9:C10, C10:S11

Angles: O1–C2–N3 125°, O1–C2–C12 127°, N3–C2–C12 108°, C2–N3–C4 114°, N3–C4–O5 125°, N3–C4–C6 107°, O5–C4–C6 128°, C4–C6–C7 110°, C4–C6–C12 104°, C7–C6–C12 115°, C6–C7–C8 127°, C6–C7–S11 122°, C8–C7–S11 111°, C7–C8–C9 113°, C8–C9–C10 112°, C9–C10–S11 112°, C7–S11–C10 92°, C2–C12–C6 105°, C2–C12–B13 113°, C6–C12–B13 122°, C12–B13–O14 119°, C12–B13–O15 123°, O14–B13–O15 118°

C6 [C@H]: H17, C7, C12 anticlockwise seen from C4

## C=C[C@H](S/C=C/CCl)[Si](C)(C)C

{"atoms": ["C", "C", "C", "S", "C", "C", "C", "Cl", "Si", "C", "C", "C", "H", "H", "H", "H", "H", "H", "H", "H", "H", "H", "H", "H", "H", "H", "H", "H", "H"],
 "positions": [[0.829, 1.96, 1.658], [1.032, 1.083, 0.672], [-0.055, 0.354, -0.043], [0.175, -1.446, 0.06], [0.084, -1.685, 1.789], [-0.311, -2.832, 2.349], [-0.27, -3.036, 3.819], [-1.925, -3.316, 4.474], [-0.142, 0.851, -1.881], [1.518, 0.529, -2.669], [-0.553, 2.669, -1.929], [-1.474, -0.147, -2.719], [1.653, 2.48, 2.123], [-0.17, 2.184, 2.012], [2.043, 0.866, 0.346], [-1.025, 0.597, 0.401], [0.419, -0.851, 2.395], [-0.667, -3.654, 1.741], [0.126, -2.166, 4.333], [0.302, -3.917, 4.099], [1.48, 0.739, -3.739], [1.817, -0.513, -2.544], [2.296, 1.157, -2.234], [-0.61, 3.023, -2.958], [-1.515, 2.868, -1.454], [0.204, 3.256, -1.41], [-2.432, -0.03, -2.21], [-1.601, 0.183, -3.751], [-1.23, -1.209, -2.73]]}

Double bonds: C1=C2, C5=C6

Angles: C1–C2–C3 124°, C2–C3–S4 111°, C2–C3–Si9 112°, S4–C3–Si9 109°, C3–S4–C5 101°, S4–C5–C6 123°, C5–C6–C7 122°, C6–C7–Cl8 111°, C3–Si9–C10 109°, C3–Si9–C11 107°, C3–Si9–C12 109°, C10–Si9–C11 111°, C10–Si9–C12 111°, C11–Si9–C12 111°

C3 [C@H]: H16, S4, Si9 anticlockwise seen from C2
C5=C6 E: S4 and C7 on opposite sides

## C=C(C)C#CCC#CC

{"atoms": ["C", "C", "C", "C", "C", "C", "C", "C", "C", "H", "H", "H", "H", "H", "H", "H", "H", "H", "H"],
 "positions": [[-0.371, 1.623, -3.357], [0.208, 1.395, -2.171], [1.637, 1.755, -1.879], [-0.522, 0.785, -1.1], [-1.09, 0.272, -0.164], [-1.808, -0.344, 0.953], [-0.939, -1.139, 1.826], [-0.229, -1.796, 2.544], [0.637, -2.588, 3.412], [-1.4, 1.353, -3.539], [0.187, 2.082, -4.161], [2.106, 2.205, -2.751], [2.201, 0.869, -1.592], [1.689, 2.456, -1.047], [-2.606, -0.977, 0.56], [-2.295, 0.437, 1.54], [1.199, -1.944, 4.087], [0.051, -3.28, 4.013], [1.346, -3.165, 2.824]]}

Double bond: C1=C2
Triple bonds: C4#C5, C7#C8

Angles: C1–C2–C3 123°, C1–C2–C4 121°, C3–C2–C4 116°, C2–C4–C5 177°, C4–C5–C6 179°, C5–C6–C7 113°, C6–C7–C8 180°, C7–C8–C9 180°